# Bond strengths (computed, isolated molecules, 298.15 K, ±0.02 eV)

## CS(=O)(=O)N1CC(O)CC1=O

bond: radicals formed | bond dissociation enthalpy (eV)
- C-S: [CH3] + O=C1CC(O)CN1[S](=O)=O | 3.412
- N-S: C[S](=O)=O + O=C1CC(O)C[N]1 | 3.371
- C-O: CS(=O)(=O)N1C[CH]CC1=O + [OH] | 4.085
- C-H: [CH2]S(=O)(=O)N1CC(O)CC1=O + [H] | 4.546
- C-H: CS(=O)(=O)N1[CH]C(O)CC1=O + [H] | 4.165
- C-H: CS(=O)(=O)N1C[C](O)CC1=O + [H] | 4.165
- O-H: CS(=O)(=O)N1CC([O])CC1=O + [H] | 4.642
- C-H: CS(=O)(=O)N1CC(O)[CH]C1=O + [H] | 4.229

## CSC1CC(=O)N(C#N)C1

- C-S: [CH3] + N#CN1CC([S])CC1=O | 3.253
- C-S: C[S] + N#CN1C[CH]CC1=O | 3.050
- C-N: CSC1C[N]C(=O)C1 + [C]#N | 5.007
- C-H: [CH2]SC1CC(=O)N(C#N)C1 + [H] | 4.095
- C-H: CS[C]1CC(=O)N(C#N)C1 + [H] | 3.971
- C-H: CSC1[CH]C(=O)N(C#N)C1 + [H] | 4.058
- C-H: CSC1[CH]N(C#N)C(=O)C1 + [H] | 4.074

## CSC1CC(=O)N(C(=O)O)C1

- C-S: [CH3] + O=C(O)N1CC([S])CC1=O | 3.257
- C-S: C[S] + O=C(O)N1C[CH]CC1=O | 3.043
- C-N: CSC1C[N]C(=O)C1 + O=[C]O | 4.599
- C-O: CSC1CC(=O)N([C]=O)C1 + [OH] | 4.935
- C-H: [CH2]SC1CC(=O)N(C(=O)O)C1 + [H] | 4.085
- C-H: CS[C]1CC(=O)N(C(=O)O)C1 + [H] | 3.959
- C-H: CSC1[CH]C(=O)N(C(=O)O)C1 + [H] | 4.040
- O-H: CSC1CC(=O)N(C([O])=O)C1 + [H] | 5.000
- C-H: CSC1[CH]N(C(=O)O)C(=O)C1 + [H] | 4.084

## CSC1CC(=O)N(C(C)=O)C1

- C-S: [CH3] + CC(=O)N1CC([S])CC1=O | 3.249
- C-S: C[S] + CC(=O)N1C[CH]CC1=O | 3.057
- C-N: CSC1C[N]C(=O)C1 + C[C]=O | 4.297
- C-C: CSC1CC(=O)N([C]=O)C1 + [CH3] | 3.957
- C-H: [CH2]SC1CC(=O)N(C(C)=O)C1 + [H] | 4.073
- C-H: CS[C]1CC(=O)N(C(C)=O)C1 + [H] | 3.967
- C-H: CSC1[CH]C(=O)N(C(C)=O)C1 + [H] | 4.044
- C-H: [CH2]C(=O)N1CC(SC)CC1=O + [H] | 4.237
- C-H: CSC1[CH]N(C(C)=O)C(=O)C1 + [H] | 4.051